# Vibrations (computed, isolated molecules, harmonic)

## C#CCNS(=O)(=O)CC(=O)OC, C6H9NO4S

Harmonic vibrations (cm^-1): 22, 43, 72, 107, 128, 158, 181, 199, 235, 279, 306, 319, 321, 393, 412, 489, 537, 588, 618, 649, 658, 677, 743, 794, 849, 907, 933, 943, 1021, 1037, 1112, 1148, 1186, 1204, 1220, 1254, 1282, 1350, 1375, 1409, 1443, 1482, 1482, 1485, 1498, 1506, 1782, 2174, 3072, 3082, 3086, 3133, 3159, 3160, 3191, 3460, 3523
Zero-point energy: 412.0 kJ/mol
Entropy at 298.15 K (vibrations below 60 cm^-1 counted as 60): 474.0 J/(mol K)
Rotational constants (GHz): 1.143, 0.659, 0.493

## C#CCNS(=O)(=O)CC(C)(C)C, C8H15NO2S

Harmonic vibrations (cm^-1): 48, 60, 74, 122, 175, 188, 224, 238, 268, 290, 293, 301, 319, 336, 354, 384, 403, 417, 477, 481, 545, 575, 614, 649, 677, 745, 785, 834, 880, 930, 944, 956, 963, 973, 1015, 1056, 1060, 1117, 1158, 1200, 1232, 1266, 1290, 1315, 1332, 1371, 1391, 1400, 1404, 1429, 1450, 1462, 1486, 1488, 1495, 1502, 1514, 1520, 1536, 2172, 3024, 3027, 3033, 3050, 3074, 3100, 3102, 3104, 3107, 3109, 3110, 3124, 3142, 3457, 3592
Zero-point energy: 594.2 kJ/mol
Entropy at 298.15 K (vibrations below 60 cm^-1 counted as 60): 482.6 J/(mol K)
Rotational constants (GHz): 0.985, 0.768, 0.527

## C#CCNS(=O)(=O)CC(C)=O, C6H9NO3S

Harmonic vibrations (cm^-1): 41, 43, 71, 115, 140, 172, 186, 233, 291, 301, 320, 382, 410, 479, 485, 527, 584, 594, 650, 657, 677, 770, 819, 830, 906, 934, 1004, 1020, 1040, 1110, 1140, 1198, 1228, 1280, 1290, 1376, 1396, 1403, 1449, 1473, 1480, 1483, 1484, 1769, 2175, 3042, 3080, 3081, 3114, 3133, 3152, 3171, 3460, 3535
Zero-point energy: 395.9 kJ/mol
Entropy at 298.15 K (vibrations below 60 cm^-1 counted as 60): 456.5 J/(mol K)
Rotational constants (GHz): 1.269, 0.897, 0.635